Calculated geometry (isolated molecules, Å, at the energy minimum):

N#Cc1ccc([C@H]2C=C[C@H](C(=O)O)C=C2)cc1, C14H11NO2:

28
N#Cc1ccc([C@H]2C=C[C@H](C(=O)O)C=C2)cc1
H -2.0468 0.0135 2.5213
C 3.0623 1.8931 -1.4647
N 5.0029 3.5336 -1.9785
O -3.1860 -2.8244 2.2474
H -0.5627 -2.0791 2.6239
H 3.2400 0.8581 -3.3357
C 1.6692 0.0430 -2.1122
H -3.2314 0.5394 0.3444
H 1.3939 -0.7126 -2.8362
C -0.7845 -1.5140 1.7290
H -0.1882 -1.5647 -1.4052
C 0.9802 0.1212 -0.9046
C 2.3781 1.9818 -0.2492
H -1.7079 0.4650 -1.5154
C -2.3142 -0.0284 0.4206
C -0.1668 -0.8245 -0.5980
O -4.3819 -0.9307 2.1679
C -1.4705 -0.0774 -0.6084
C -3.2372 -1.6386 2.0677
C 0.0576 -1.5474 0.6986
C 4.1355 2.8010 -1.7495
C 2.7065 0.9212 -2.3986
H -5.0762 -1.5656 2.3837
C -2.0646 -0.7384 1.7225
H 0.8146 1.1631 0.9627
H 0.9704 -2.1252 0.7756
H 2.6623 2.7372 0.4688
C 1.3454 1.0995 0.0220

Rotational constants (GHz): 1.773, 0.182, 0.179

N#Cc1ccc([C@H]2C=C[C@H](C(N)=O)C=C2)cc1, C14H12N2O:

29
N#Cc1ccc([C@H]2C=C[C@H](C(N)=O)C=C2)cc1
N 5.2796 -1.3977 3.6618
C 0.0292 0.9846 -1.2344
H -2.5462 2.0498 0.3685
O -3.9001 2.7557 -1.6134
C 0.0667 -0.4402 -0.7575
H 2.1849 -2.1545 -0.9888
C -1.2270 -0.8500 -0.1107
H -1.2702 -1.8595 0.2807
N -3.8216 0.5760 -2.2130
H 0.9305 1.3584 -1.7045
C 1.2221 -0.6546 0.2038
C 2.2242 -1.5808 -0.0722
C 2.3272 -0.1039 2.2821
H -3.3420 -0.3014 -2.1400
C -2.3160 1.3721 -0.4576
H -4.4592 0.7338 -2.9714
H 0.2493 -1.0934 -1.6177
H 2.3763 0.4659 3.1984
C 3.2752 -1.7776 0.8147
C -1.0184 1.7942 -1.0869
C -2.2771 -0.0411 0.0372
H 0.5110 0.8053 1.6051
H -0.9749 2.8133 -1.4487
C 4.4074 -1.2364 2.9171
C 1.2856 0.0815 1.3884
H 4.0522 -2.4963 0.5987
H -3.1638 -0.4092 0.5391
C 3.3265 -1.0382 1.9953
C -3.4313 1.6442 -1.4742

Rotational constants (GHz): 1.805, 0.185, 0.180

N#Cc1ccc([C@H]2C=C[C@@H](CC(=O)O)C=C2)cc1, C15H13NO2:

31
N#Cc1ccc([C@H]2C=C[C@@H](CC(=O)O)C=C2)cc1
H -2.2754 1.3090 -0.1410
C -3.0020 0.5426 -0.4134
H -0.2445 -2.0478 1.8606
H -4.6559 2.5261 -2.2719
C 2.3330 1.5874 1.1990
H -1.5337 -0.3566 -2.6537
C -1.8088 -1.3511 0.6581
C 2.9476 -1.0596 0.6104
C -2.3206 -0.8101 -0.6424
H 3.1868 -2.0896 0.3810
C 1.6512 -0.5938 0.4074
O -4.1405 2.3098 -1.4843
C 3.6302 1.1069 1.4009
C -1.2351 -0.7016 -1.6718
H -3.7097 0.4779 0.4169
H 0.3514 1.1055 0.5500
C 0.0412 -1.0096 -1.4419
N 5.4608 2.6897 2.3308
H 1.0290 -2.4882 -0.2849
C 3.9380 -0.2198 1.1046
C 4.6442 1.9814 1.9149
H 0.7696 -0.8990 -2.2363
O -4.0777 0.3506 -2.5664
H 2.1034 2.6171 1.4312
C -3.7799 1.0170 -1.6102
H -2.5385 -1.4886 1.4483
C -0.5349 -1.6651 0.8896
H -3.0921 -1.4843 -1.0283
C 1.3570 0.7381 0.7058
H 4.9425 -0.5848 1.2613
C 0.5633 -1.5096 -0.1244

Rotational constants (GHz): 0.901, 0.182, 0.163

N#Cc1ccc([C@H]2C=C[C@H](CC(=O)O)C=C2)cc1, C15H13NO2:

31
N#Cc1ccc([C@H]2C=C[C@H](CC(=O)O)C=C2)cc1
H -2.1228 0.5233 4.7720
H 1.2153 -0.3564 1.7038
C 2.5775 -0.2422 -2.5798
H 0.0092 0.0270 3.6178
H 0.4892 -2.0537 -1.9410
C 2.5518 -1.2276 -3.7153
H 3.2559 -0.6099 -1.8096
H 1.5985 2.1497 -1.4912
O 1.5700 -1.6115 -4.2953
H 3.0207 0.6774 -2.9703
C 1.1893 0.0382 -1.9953
H -4.0740 0.9223 0.9806
H -1.9361 0.4270 -0.1688
O 3.7944 -1.6358 -4.0420
C 1.2650 1.2104 -1.0646
C -4.4635 1.0431 3.6141
H 3.6947 -2.2383 -4.7899
C 0.3427 -1.2400 -0.0191
C -0.8207 0.1959 1.6482
C -3.1773 0.7270 1.5504
C -2.0770 0.5019 3.6931
C -1.9797 0.4496 0.9121
C 0.4868 -0.0853 0.9313
N -5.4612 1.2783 4.1536
C 0.9715 1.1556 0.2338
H 1.0592 2.0472 0.8428
H 0.5390 0.2902 -2.8390
C 0.6371 -1.1808 -1.3179
H -0.0446 -2.1613 0.3993
C -3.2272 0.7544 2.9470
C -0.8835 0.2243 3.0391

Rotational constants (GHz): 1.595, 0.147, 0.143

N#Cc1ccc([C@H]2C=C[C@@H](CCO)C=C2)cc1, C15H15NO:

32
N#Cc1ccc([C@H]2C=C[C@@H](CCO)C=C2)cc1
H 1.6026 0.4251 -2.9572
H -1.5277 -3.9532 2.5453
H 2.2395 3.3889 -0.2356
C 0.6942 0.3995 -2.3653
H 1.6415 2.9692 -2.5152
C -1.6625 0.3886 -0.8176
C -0.0219 -2.4816 2.9599
C -1.2697 -2.5842 0.9066
H -0.4032 1.9734 -3.2507
C 0.3267 -0.7468 -1.7930
C 0.8500 2.8354 -1.7729
H 0.2770 3.7642 -1.7388
C 0.6721 -1.3677 2.4812
H 0.9370 -1.6323 -1.9249
H -0.1157 2.0539 0.5072
O 0.5948 2.6809 0.6689
N 0.4997 -3.4260 5.3175
C -0.5839 -1.4745 0.4167
C -0.0637 1.6879 -2.2475
C 0.2681 -3.0022 4.2646
H -2.5617 0.3608 -0.2133
C -1.2856 1.5336 -1.3903
H -1.8899 2.4217 -1.2420
C -0.9957 -3.0914 2.1696
H 1.4239 -0.8984 3.0987
C 0.3891 -0.8737 1.2177
C -0.9087 -0.9067 -0.9531
H 2.0325 1.6501 -0.4201
H -1.5676 -1.6330 -1.4425
H -2.0247 -3.0588 0.2935
H 0.9312 -0.0119 0.8514
C 1.5024 2.6094 -0.4193

Rotational constants (GHz): 0.994, 0.257, 0.225

N#Cc1ccc([C@H]2C=C[C@H](CCO)C=C2)cc1, C15H15NO:

32
N#Cc1ccc([C@H]2C=C[C@H](CCO)C=C2)cc1
H -1.8962 0.1140 -2.8288
C -0.5807 1.9551 -0.1952
C 0.7549 -2.8561 2.9177
C -0.5943 -0.5135 0.2257
H 1.9542 0.1680 0.8314
C 2.0437 -2.3545 3.0914
N 3.6345 -3.4448 4.8242
C 0.3289 -1.1718 1.2346
H -0.9996 3.6074 -2.3151
C 1.6229 -0.6797 1.4167
H -1.5435 -1.0593 0.2663
C -2.3457 1.9977 -2.7055
H -2.8002 1.9437 -1.7112
H 3.4800 -0.8806 2.4775
C 0.2326 0.4064 -1.9546
H 0.9318 2.3655 -1.6151
H 0.1943 -1.6392 -1.5053
H -0.4711 2.5171 -3.5915
H -1.0932 -2.6513 1.8563
H 0.6513 0.2287 -2.9389
H -0.7874 2.9589 0.1592
H -2.9553 2.6660 -3.3107
C 2.4793 -1.2619 2.3359
C 2.9238 -2.9583 4.0497
H -1.2518 1.0932 1.5912
C -0.0286 1.8365 -1.5838
C -0.0280 -0.6355 -1.1621
C -0.0926 -2.2623 1.9907
H 0.4251 -3.7006 3.5050
C -0.8475 0.9202 0.6010
C -0.9349 2.5548 -2.6038
O -2.4070 0.7362 -3.3526

Rotational constants (GHz): 1.668, 0.190, 0.184